Distorted molecules, calculated positions (Å), displacements from the relaxed shape (Å), forces (kJ/mol/Å, ±0.9) and work on the way back, half of force times distance (kJ/mol). Atoms in the order of the SMILES, hydrogens last

## NC(=O)C[C@@H](O)[C@@H](O)c1ccc(F)cc1

atom  x (Å)   y (Å)   z (Å)   dx (Å)  dy (Å)  dz (Å)  Fx (kJ/mol/Å)  Fy (kJ/mol/Å)  Fz (kJ/mol/Å)  work (kJ/mol)
N1    -1.764  0.902   3.067   0.034   -0.056  -0.038  9.6            820.2          610.5          34.4
C2    -0.728  1.452   2.498   0.038   -0.085  0.047   181.0          528.9          -405.4         28.6
O3    -0.418  2.732   2.568   0.035   0.029   -0.088  -104.5         -440.1         92.4           12.3
C4    -0.065  0.591   1.317   -0.043  -0.059  -0.162  91.0           130.6          697.3          62.3
C5    0.597   1.354   0.300   0.006   -0.100  -0.039  -192.2         647.2          -79.5          31.4
O6    1.501   2.439   0.761   -0.010  0.027   -0.065  -112.4         -76.8          156.8          5.6
C7    1.348   0.552   -0.610  -0.054  -0.027  0.008   320.3          24.5           99.5           8.6
O8    2.648   0.111   0.099   0.144   0.088   0.031   -226.2         -67.6          -101.5         20.8
C9    0.458   -0.454  -1.144  -0.117  0.067   0.080   112.0          -278.6         -272.2         26.8
C10   -0.421  -0.162  -2.242  -0.028  0.042   -0.065  -70.1          -720.0         138.2          18.6
C11   -1.236  -1.169  -2.892  -0.024  0.019   -0.172  853.1          -272.7         817.3          83.1
C12   -1.039  -2.569  -2.331  -0.001  -0.076  -0.034  -61.9          607.5          -140.9         20.7
F13   -1.859  -3.432  -2.766  -0.036  0.020   0.052   -189.5         -266.2         -115.1         2.2
C14   -0.195  -2.812  -1.333  -0.114  0.033   0.032   349.0          -226.3         94.1           22.1
C15   0.749   -1.786  -0.913  0.023   0.061   -0.085  -37.7          -241.2         346.1          22.5
H16   -2.329  1.506   3.845   -0.035  0.009   0.055   195.4          -198.3         -265.5         11.6
H17   -2.118  0.129   2.810   -0.049  0.118   -0.118  -278.6         -662.7         -210.4         19.9
H18   0.715   0.178   2.010   -0.063  0.032   -0.016  -4.9           -48.3          -96.7          -0.2
H19   -0.788  -0.131  1.225   -0.101  -0.012  0.143   -115.9         -179.9         -161.8         4.6
H20   -0.187  2.127   -0.252  0.022   0.183   -0.023  116.9          -256.6         61.7           22.9
H21   0.965   2.900   1.497   -0.086  0.026   -0.047  80.5           -90.4          -116.1         1.9
H22   1.738   1.230   -1.300  -0.018  -0.011  0.116   36.9           74.4           -171.5         10.7
H23   2.927   0.892   0.591   0.028   0.135   0.041   -31.1          21.2           -11.9          -0.8
H24   -0.508  0.764   -2.458  -0.003  -0.056  0.051   -81.2          595.4          -174.7         21.0
H25   -1.961  -0.926  -3.421  0.001   0.031   0.040   -599.9         178.4          -502.5         7.6
H26   0.003   -3.960  -1.093  -0.024  -0.081  -0.019  -50.9          260.2          -16.2          9.8
H27   1.522   -2.156  -0.008  0.033   -0.061  0.096   -188.5         137.2          -272.5         20.4

Sum of the work: 529.4 kJ/mol. Energy above the relaxed shape: 546.4 kJ/mol

## CC(C)[C@@H](Cc1ccc([N+](=O)[O-])cc1)C(=O)O

atom  x (Å)   y (Å)   z (Å)   dx (Å)  dy (Å)  dz (Å)  Fx (kJ/mol/Å)  Fy (kJ/mol/Å)  Fz (kJ/mol/Å)  work (kJ/mol)
C1    -1.885  -1.760  -2.496  0.013   -0.173  0.051   336.9          1111.5         154.3          90.0
C2    -1.326  -2.238  -1.254  -0.009  -0.121  -0.013  541.1          381.4          -63.8          25.1
C3    -0.099  -3.111  -1.481  0.085   -0.011  0.026   -320.7         -230.9         -242.9         15.5
C4    -0.859  -1.047  -0.291  -0.007  -0.063  0.003   -51.2          311.5          -301.1         10.1
C5    0.113   0.092   -0.893  0.006   0.075   0.054   -101.9         -334.7         -674.6         31.1
C6    0.796   0.926   0.006   0.008   0.040   -0.070  232.9          -29.0          315.4          10.7
C7    1.936   0.286   0.755   0.023   -0.128  0.000   -852.6         1875.9         399.3          129.9
C8    2.440   1.217   1.808   -0.101  0.037   0.083   353.0          -484.9         -174.6         34.0
C9    2.010   2.465   1.936   -0.013  0.031   -0.072  -116.9         19.5           76.0           1.7
N10   2.763   3.234   3.018   0.085   -0.020  -0.016  9.8            41.8           210.9          1.7
O11   2.235   4.322   3.281   0.031   -0.036  0.017   78.1           -77.5          -35.4          -2.3
O12   3.761   2.763   3.733   0.106   -0.022  0.135   -309.7         92.3           -302.3         37.8
C13   0.738   2.846   1.288   -0.172  -0.092  -0.067  375.7          510.1          465.8          71.4
C14   0.199   2.245   0.299   -0.098  0.090   -0.087  656.8          -749.2         98.6           70.2
C15   -2.018  -0.227  0.197   0.051   0.039   -0.039  -116.7         -329.2         170.1          12.7
O16   -2.466  0.806   -0.183  0.056   0.040   0.007   -11.5          -5.8           42.1           0.3
O17   -2.660  -1.101  1.237   -0.011  -0.157  -0.010  -198.9         456.2          -140.1         34.0
H18   -2.309  -2.380  -3.036  0.013   0.027   0.089   -348.8         -598.9         -506.0         32.9
H19   -2.703  -0.882  -2.344  -0.021  -0.031  0.031   159.5          -192.6         -2.7           -1.3
H20   -1.032  -1.083  -3.156  0.093   0.036   0.001   -213.9         -214.9         151.0          13.7
H21   -2.051  -2.671  -0.783  0.052   -0.015  -0.075  -371.6         -302.0         310.4          19.0
H22   -0.576  -3.996  -2.213  -0.039  -0.073  -0.085  177.7          185.7          179.8          17.9
H23   0.200   -3.513  -0.563  -0.003  0.008   0.015   63.4           -90.1          116.5          -0.4
H24   0.711   -2.627  -1.975  0.068   -0.001  0.062   35.1           36.2           -44.3          0.2
H25   -0.372  -1.415  0.521   -0.010  0.040   -0.040  119.6          -131.8         230.3          7.8
H26   0.931   -0.524  -1.580  0.069   0.009   -0.072  -179.4         138.2          156.5          11.2
H27   -0.502  0.715   -1.746  -0.053  0.079   -0.098  130.9          -142.4         214.7          19.6
H28   2.258   -0.480  0.545   -0.049  0.087   0.029   561.4          -1343.1        -346.8         77.2
H29   3.437   0.880   2.346   0.025   0.051   0.092   -224.2         84.6           -82.3          4.4
H30   0.374   3.830   1.551   -0.169  -0.090  -0.056  -4.0           6.3            30.3           0.8
H31   -0.569  2.478   -0.172  0.010   -0.046  -0.043  -645.4         225.0          -385.0         0.1
H32   -3.500  -0.479  1.426   -0.065  -0.037  -0.071  235.2          -219.0         -20.3          2.9

Sum of the work: 780.0 kJ/mol. Energy above the relaxed shape: 755.3 kJ/mol

## BrC[SiH2]C1CCC1

atom  x (Å)   y (Å)   z (Å)   dx (Å)  dy (Å)  dz (Å)  Fx (kJ/mol/Å)  Fy (kJ/mol/Å)  Fz (kJ/mol/Å)  work (kJ/mol)
Br1   0.355   -3.347  1.160   0.000   0.000   0.000   0.5            0.3            0.2            0.0
C2    1.460   -2.286  -0.053  0.000   0.000   0.000   -3.3           0.4            -0.5           0.0
Si3   0.348   -1.152  -1.057  0.000   0.000   0.000   0.7            -3.5           -3.6           0.0
C4    -0.552  0.024   0.064   0.000   0.000   0.000   -21.9          -5.4           -1.9           0.0
C5    0.295   1.026   0.904   0.000   0.000   0.000   -4.5           1.8            -12.7          0.0
C6    -0.793  2.092   0.652   0.000   0.000   0.000   -21.1          5.8            3.2            0.0
C7    -1.282  1.255   -0.548  0.000   0.000   0.000   -347.8         -34.9          -30.6          0.0
H8    2.015   -2.998  -0.657  0.000   0.000   0.000   -0.5           0.5            -0.2           0.0
H9    2.155   -1.739  0.579   0.000   0.000   0.000   1.9            0.7            0.6            0.0
H10   -0.567  -1.984  -1.863  0.000   0.000   0.000   0.1            -0.1           0.2            0.0
H11   1.219   -0.368  -1.967  0.000   0.000   0.000   -0.1           0.3            0.5            0.0
H12   -1.233  -0.517  0.724   0.000   0.000   0.000   3.0            -0.1           0.4            0.0
H13   1.227   1.286   0.398   0.000   0.000   0.000   0.7            0.4            -0.1           0.0
H14   0.516   0.752   1.933   0.000   0.000   0.000   -3.1           -0.2           0.5            0.0
H15   -1.529  2.092   1.454   0.000   0.000   0.000   3.2            -0.4           0.1            0.0
H16   -0.469  3.114   0.463   0.000   0.000   0.000   -2.7           -0.6           -2.5           0.0
H17   -0.810  1.581   -1.476  0.000   0.000   0.000   -28.9          -1.1           -8.3           0.0
H18   -2.676  1.145   -0.757  -0.322  -0.025  -0.048  423.6          36.2           54.6           70.0

Sum of the work: 70.0 kJ/mol. Energy above the relaxed shape: 95.4 kJ/mol

## C=CO[C@@H](/C=C\CCl)c1ccc(C)cc1

atom  x (Å)   y (Å)   z (Å)   dx (Å)  dy (Å)  dz (Å)  Fx (kJ/mol/Å)  Fy (kJ/mol/Å)  Fz (kJ/mol/Å)  work (kJ/mol)
C1    1.633   1.027   2.505   0.049   0.019   -0.035  334.2          -274.6         -45.4          -6.4
C2    2.474   0.141   1.786   0.009   -0.119  -0.089  -195.7         233.6          250.8          25.9
O3    2.310   -0.295  0.494   -0.115  -0.170  -0.079  267.1          -75.6          103.0          13.0
C4    1.333   0.285   -0.345  -0.024  -0.112  -0.132  122.9          530.0          463.7          61.8
C5    1.807   0.281   -1.700  0.072   0.127   -0.059  -174.3         -1393.9        775.5          117.7
C6    1.971   1.103   -2.536  0.146   0.025   0.065   139.4          488.0          -1177.0        22.0
C7    1.752   2.488   -2.448  0.115   -0.055  -0.034  -349.0         96.8           434.7          30.1
Cl8   0.045   2.959   -3.019  0.055   -0.093  -0.078  45.5           -36.8          23.7           -2.0
C9    0.077   -0.193  0.198   0.043   0.081   0.109   -458.2         -307.0         -202.5         33.3
C10   -0.086  -1.580  0.636   -0.066  -0.015  0.032   622.9          440.7          -116.2         25.7
C11   -1.235  -2.145  0.781   0.012   0.031   -0.051  -298.3         -437.1         172.2          13.0
C12   -2.453  -1.536  0.488   -0.010  -0.018  -0.062  178.3          16.6           44.6           2.4
C13   -3.655  -2.237  0.880   0.111   -0.065  0.047   -491.5         170.7          -257.5         38.9
C14   -2.359  -0.251  -0.027  0.019   -0.023  -0.053  -376.8         34.5           36.2           4.9
C15   -1.159  0.372   -0.182  -0.005  -0.018  0.021   258.4          362.6          -90.8          4.9
H16   1.750   1.251   3.564   -0.038  0.020   -0.011  89.5           -38.2          -26.5          1.9
H17   0.758   1.434   2.207   0.090   0.055   0.097   -244.5         97.1           -164.0         16.3
H18   3.334   -0.198  2.434   -0.022  -0.069  0.087   -72.9          -25.7          -172.5         5.8
H19   1.394   1.397   -0.028  0.130   -0.070  -0.019  -47.2          -97.2          -26.4          -0.6
H20   1.938   -0.960  -1.812  0.038   -0.073  0.080   -0.3           305.7          -93.9          14.9
H21   2.032   0.698   -3.616  -0.005  -0.058  -0.005  63.4           71.4           154.7          2.6
H22   1.763   2.722   -1.335  0.025   -0.135  0.046   -5.0           34.4           -142.5         5.7
H23   2.269   3.172   -2.954  -0.060  0.062   0.074   255.8          196.6          -197.3         8.9
H24   0.922   -1.978  0.789   0.022   0.107   -0.048  -76.7          -80.5          33.8           6.0
H25   -1.211  -3.203  1.228   0.064   -0.023  -0.009  -37.2          149.4          -79.7          2.5
H26   -4.576  -1.670  0.190   -0.018  0.065   -0.038  212.0          -172.9         163.5          10.6
H27   -3.764  -3.299  0.684   -0.036  -0.059  0.059   51.7           -1.8           -18.3          1.4
H28   -4.063  -2.051  1.856   -0.020  -0.001  -0.025  42.9           18.2           71.8           1.3
H29   -3.381  0.284   -0.195  -0.087  -0.015  0.013   204.4          -75.2          -1.5           8.3
H30   -1.066  1.470   -0.632  0.059   0.082   -0.009  -61.0          -230.1         84.1           11.6

Sum of the work: 482.5 kJ/mol. Energy above the relaxed shape: 493.1 kJ/mol